## Bonds broken and formed, calculated (isolated molecules, 298.15 K, bond dissociation enthalpies in kcal/mol, ±0.4 kcal/mol)

CC(O)(C#N)CN + hydrogen, [H][H] -> methane, C + N#CC(O)CN
Broken: C-C in CC(O)(C#N)CN 79.7, H-H in hydrogen, [H][H] 104.1
Formed: C-H in methane, C 104.7, C-H in N#CC(O)CN 86.3
ΔH = 183.8 - 191.0 = -7.2 kcal/mol